A relaxed molecule, computed positions (Å). Atoms in no particular order

{"atoms": ["H", "N", "H", "H", "Cl", "H", "C", "H", "O", "C", "H", "C", "C", "H", "H", "H", "C", "H", "C", "H", "H"],
 "positions": [[-0.081, -0.391, -2.043], [-0.32, -0.506, 0.602], [-1.718, -1.01, -2.342], [1.514, 3.246, 0.27], [1.483, 2.567, 2.509], [-0.314, -1.828, -3.062], [-0.176, 1.966, 0.395], [-2.098, -1.322, -0.027], [-0.551, -2.179, -1.089], [1.05, -0.773, 0.987], [1.945, 1.546, 0.445], [-0.777, 0.759, 0.329], [1.227, 2.305, 0.725], [-1.822, 0.759, 0.044], [1.105, -1.79, 1.371], [1.742, -0.698, 0.144], [-1.057, -1.632, 0.106], [-0.833, 2.807, 0.219], [-0.674, -1.296, -2.186], [1.357, -0.089, 1.774], [-1.004, -2.444, 0.828]]}

Bonds of each atom but hydrogen, with their lengths:
N2: C10 1.448, C12 1.372, C17 1.434
Cl5: C13 1.821
C7: C12 1.350, C13 1.481, H18 1.082
O9: C17 1.408, C19 1.414
C10: N2 1.448, H15 1.088, H16 1.093, H20 1.087
C12: N2 1.372, C7 1.350, H14 1.083
C13: H4 1.084, Cl5 1.821, C7 1.481, H11 1.082
C17: N2 1.434, H8 1.094, O9 1.408, H21 1.088
C19: H1 1.091, H3 1.094, H6 1.086, O9 1.414

Double bond: C7=C12

SMILES: COCN(C)/C=C\CCl

Atoms in the order of the SMILES: C19, O9, C17, N2, C10, C12, C7, C13, Cl5